Vibrations (calculated, isolated molecules, harmonic)

CC[C@@H](O)C(=O)CF, C5H9FO2:

Harmonic vibrations (cm^-1): 77, 80, 97, 166, 208, 233, 306, 354, 402, 444, 522, 571, 625, 780, 838, 932, 991, 1013, 1091, 1098, 1140, 1153, 1212, 1264, 1292, 1304, 1348, 1380, 1392, 1415, 1451, 1481, 1488, 1505, 1517, 1771, 3035, 3045, 3046, 3069, 3091, 3120, 3132, 3139, 3731
Zero-point energy: 87.7 kcal/mol
Entropy at 298.15 K (vibrations below 60 cm^-1 counted as 60): 392.2 J/(mol K)
Rotational constants (GHz): 2.536, 1.596, 1.102

CC[C@@H](O)C(=O)C[Si](C)(C)C, C8H18O2Si:

Harmonic vibrations (cm^-1): 28, 43, 61, 94, 118, 147, 160, 166, 174, 189, 196, 218, 224, 233, 259, 288, 352, 418, 481, 510, 567, 627, 676, 681, 699, 704, 714, 738, 778, 780, 832, 844, 874, 876, 884, 918, 1008, 1064, 1078, 1110, 1134, 1172, 1237, 1272, 1291, 1293, 1300, 1314, 1337, 1381, 1421, 1444, 1456, 1459, 1460, 1463, 1469, 1473, 1477, 1489, 1506, 1514, 1736, 3012, 3025, 3028, 3031, 3042, 3047, 3054, 3090, 3108, 3109, 3111, 3113, 3114, 3116, 3118, 3123, 3131, 3699
Zero-point energy: 155.8 kcal/mol
Entropy at 298.15 K (vibrations below 60 cm^-1 counted as 60): 520.0 J/(mol K)
Rotational constants (GHz): 1.590, 0.506, 0.491